**Electron affinities of radicals (calculated, gas phase, 298.15 K, ±0.6 kcal/mol)**

{"radical": "[C]#CC(CCO)C(=O)NCC(C)=O", "anion": "[C-]#CC(CCO)C(=O)NCC(C)=O", "electron_affinity_kcal_per_mol": 84.9}
{"radical": "C#C[C](CCO)C(=O)NCC(C)=O", "anion": "C#C[C-](CCO)C(=O)NCC(C)=O", "electron_affinity_kcal_per_mol": 51.3}
{"radical": "C#CC(CCO)C(=O)[N]CC(C)=O", "anion": "C#CC(CCO)C(=O)[N-]CC(C)=O", "electron_affinity_kcal_per_mol": 78.5}
{"radical": "C#CC(CCO)C(=O)N[CH]C(C)=O", "anion": "C#CC(CCO)C(=O)N[CH-]C(C)=O", "electron_affinity_kcal_per_mol": 54.9}
{"radical": "C#CC(CCO)C(=O)NCC([CH2])=O", "anion": "C#CC(CCO)C(=O)NCC([CH2-])=O", "electron_affinity_kcal_per_mol": 60.2}
{"radical": "[C]#CC(COC(C)=O)C(=O)NCC(N)=O", "anion": "[C-]#CC(COC(C)=O)C(=O)NCC(N)=O", "electron_affinity_kcal_per_mol": 92.5}
{"radical": "C#C[C](COC(C)=O)C(=O)NCC(N)=O", "anion": "C#C[C-](COC(C)=O)C(=O)NCC(N)=O", "electron_affinity_kcal_per_mol": 61.6}
{"radical": "C#CC(COC([CH2])=O)C(=O)NCC(N)=O", "anion": "C#CC(COC([CH2-])=O)C(=O)NCC(N)=O", "electron_affinity_kcal_per_mol": 65.5}
{"radical": "C#CC(COC(C)=O)C(=O)[N]CC(N)=O", "anion": "C#CC(COC(C)=O)C(=O)[N-]CC(N)=O", "electron_affinity_kcal_per_mol": 84.4}
{"radical": "C#CC(COC(C)=O)C(=O)N[CH]C(N)=O", "anion": "C#CC(COC(C)=O)C(=O)N[CH-]C(N)=O", "electron_affinity_kcal_per_mol": 42.8}
{"radical": "C#CC(COC(C)=O)C(=O)NCC([NH])=O", "anion": "C#CC(COC(C)=O)C(=O)NCC([NH-])=O", "electron_affinity_kcal_per_mol": 81.1}
{"radical": "[C]#CC(Cc1ccccc1)C(=O)NCCO", "anion": "[C-]#CC(Cc1ccccc1)C(=O)NCCO", "electron_affinity_kcal_per_mol": 85.8}
{"radical": "C#C[C](Cc1ccccc1)C(=O)NCCO", "anion": "C#C[C-](Cc1ccccc1)C(=O)NCCO", "electron_affinity_kcal_per_mol": 53.5}
{"radical": "C#CC(Cc1ccccc1)C(=O)[N]CCO", "anion": "C#CC(Cc1ccccc1)C(=O)[N-]CCO", "electron_affinity_kcal_per_mol": 77.4}
{"radical": "C#CC(Cc1ccccc1)C(=O)NCC[O]", "anion": "C#CC(Cc1ccccc1)C(=O)NCC[O-]", "electron_affinity_kcal_per_mol": 57.7}
{"radical": "[C]#CCC(C(=O)NCC(N)=O)C1CC1", "anion": "[C-]#CCC(C(=O)NCC(N)=O)C1CC1", "electron_affinity_kcal_per_mol": 91.6}
{"radical": "C#CC[C](C(=O)NCC(N)=O)C1CC1", "anion": "C#CC[C-](C(=O)NCC(N)=O)C1CC1", "electron_affinity_kcal_per_mol": 50.4}
{"radical": "C#CCC(C(=O)[N]CC(N)=O)C1CC1", "anion": "C#CCC(C(=O)[N-]CC(N)=O)C1CC1", "electron_affinity_kcal_per_mol": 78.6}
{"radical": "C#CCC(C(=O)N[CH]C(N)=O)C1CC1", "anion": "C#CCC(C(=O)N[CH-]C(N)=O)C1CC1", "electron_affinity_kcal_per_mol": 37.9}
{"radical": "C#CCC(C(=O)NCC([NH])=O)C1CC1", "anion": "C#CCC(C(=O)NCC([NH-])=O)C1CC1", "electron_affinity_kcal_per_mol": 82.4}
{"radical": "[C]#CCC(Cl)C(=O)NCC(F)(F)F", "anion": "[C-]#CCC(Cl)C(=O)NCC(F)(F)F", "electron_affinity_kcal_per_mol": 87.9}
{"radical": "C#CC[C](Cl)C(=O)NCC(F)(F)F", "anion": "C#CC[C-](Cl)C(=O)NCC(F)(F)F", "electron_affinity_kcal_per_mol": 50.8}
{"radical": "C#CCC(Cl)C(=O)[N]CC(F)(F)F", "anion": "C#CCC(Cl)C(=O)[N-]CC(F)(F)F", "electron_affinity_kcal_per_mol": 86.5}
{"radical": "[C]#CCC(NC(C)=O)C(=O)NCC=C", "anion": "[C-]#CCC(NC(C)=O)C(=O)NCC=C", "electron_affinity_kcal_per_mol": 86.7}
{"radical": "C#CC[C](NC(C)=O)C(=O)NCC=C", "anion": "C#CC[C-](NC(C)=O)C(=O)NCC=C", "electron_affinity_kcal_per_mol": 42.7}
{"radical": "C#CCC([N]C(C)=O)C(=O)NCC=C", "anion": "C#CCC([N-]C(C)=O)C(=O)NCC=C", "electron_affinity_kcal_per_mol": 78.9}
{"radical": "C#CCC(NC([CH2])=O)C(=O)NCC=C", "anion": "C#CCC(NC([CH2-])=O)C(=O)NCC=C", "electron_affinity_kcal_per_mol": 50.7}
{"radical": "C#CCC(NC(C)=O)C(=O)[N]CC=C", "anion": "C#CCC(NC(C)=O)C(=O)[N-]CC=C", "electron_affinity_kcal_per_mol": 74.6}